Geometry (computed, gas phase, Å, at the energy minimum):

39
C12H16Cl2N4O3S2
H -0.548 -1.475 -4.542
H -0.125 -2.460 -1.953
O -2.508 1.094 2.543
H -4.729 0.809 1.284
H -0.011 1.322 -1.969
H 1.120 1.957 1.500
O -0.019 -1.942 -3.888
S 3.197 -1.155 3.059
C 2.167 0.350 -0.340
H -0.580 2.375 1.661
H 0.937 0.006 -2.656
H 2.292 1.422 -0.483
N 3.825 0.702 1.470
C 5.238 0.669 3.434
Cl -2.388 1.935 -0.509
C -1.916 -0.705 -0.888
H -4.670 -0.880 1.368
C -0.748 -1.949 -2.688
C 0.161 1.959 0.984
S -2.671 0.016 1.624
Cl -2.021 0.263 -3.463
H -1.685 -2.505 -2.786
C -0.221 0.538 0.584
H 0.241 2.615 0.118
C 4.172 0.180 2.622
N -4.210 -0.031 1.076
C 2.768 -0.015 0.980
O -2.328 -1.324 1.987
C -1.708 0.408 0.133
H 0.688 -1.159 -0.360
C 0.710 -0.074 -0.491
H -2.970 -0.784 -1.143
C -1.067 -0.550 -2.155
C 0.201 0.256 -1.892
N 2.311 -1.029 1.690
H -0.130 -0.093 1.471
H -1.622 -1.636 -0.395
H 2.755 -0.138 -1.122
N 6.091 1.026 4.131
SMILES: C[C@@H]1[C@H](Cc2nsc(C#N)n2)C[C@@](Cl)(CO)C[C@@]1(Cl)S(N)(=O)=O